# Computed conformers of CC(C)[C@@H]1CCC[C@@H](S(=O)(=O)[C@H](C=O)/N=C\c2cnon2)CC1 (gas phase, atoms numbered as in the SMILES, hydrogens last, ±0.4 kJ/mol)

{"conformer": "1", "shape": "C1-C2-C4-C5 -72°; C7-C8-S9-O10 59°; C8-S9-C12-C13 81°; S9-C12-C13-O14 -141°; S9-C12-N15-C16 -105°", "delta_e_kj_per_mol": 0.00}
{"conformer": "2", "shape": "C1-C2-C4-C5 54°; C7-C8-S9-O10 -59°; C8-S9-C12-C13 168°; S9-C12-C13-O14 -139°; S9-C12-N15-C16 -172°", "delta_e_kj_per_mol": 2.11}
{"conformer": "3", "shape": "C1-C2-C4-C5 176°; C7-C8-S9-O10 -168°; C8-S9-C12-C13 81°; S9-C12-C13-O14 -152°; S9-C12-N15-C16 -152°", "delta_e_kj_per_mol": 3.08}
{"conformer": "4", "shape": "C1-C2-C4-C5 -62°; C7-C8-S9-O10 -38°; C8-S9-C12-C13 65°; S9-C12-C13-O14 -129°; S9-C12-N15-C16 -163°", "delta_e_kj_per_mol": 6.44}
{"conformer": "5", "shape": "C1-C2-C4-C5 59°; C7-C8-S9-O10 -44°; C8-S9-C12-C13 62°; S9-C12-C13-O14 -131°; S9-C12-N15-C16 -160°", "delta_e_kj_per_mol": 6.47}